Calculated positions (Å), a relaxed molecule. Atoms in the order of the SMILES, hydrogens last

# C=C(C)[C@@H]1CC[C@@H](C(=O)O)CC1

{"atoms": ["C", "C", "C", "C", "C", "C", "C", "C", "O", "O", "C", "C", "H", "H", "H", "H", "H", "H", "H", "H", "H", "H", "H", "H", "H", "H", "H", "H"],
 "positions": [[-2.958, -1.844, 0.181], [-1.634, -1.743, 0.322], [-0.806, -2.92, 0.752], [-0.927, -0.438, 0.052], [0.072, -0.544, -1.103], [0.717, 0.805, -1.402], [1.406, 1.364, -0.15], [2.021, 2.7, -0.465], [1.626, 3.771, -0.085], [3.097, 2.577, -1.276], [0.425, 1.464, 1.011], [-0.218, 0.112, 1.294], [-3.474, -2.774, 0.372], [-3.556, -0.996, -0.126], [-1.433, -3.796, 0.904], [-0.05, -3.167, 0.006], [-0.28, -2.713, 1.685], [-1.69, 0.291, -0.239], [-0.431, -0.923, -1.994], [0.855, -1.262, -0.846], [-0.05, 1.514, -1.726], [1.44, 0.713, -2.213], [2.224, 0.687, 0.113], [3.406, 3.476, -1.45], [0.934, 1.841, 1.897], [-0.343, 2.198, 0.757], [0.555, -0.594, 1.615], [-0.93, 0.2, 2.115]]}

Bonds of each atom but hydrogen, with their lengths:
C1: C2 1.335, H13 1.081, H14 1.082
C2: C1 1.335, C3 1.502, C4 1.509
C3: C2 1.502, H15 1.088, H16 1.090, H17 1.091
C4: C2 1.509, C5 1.531, C12 1.532, H18 1.095
C5: C4 1.531, C6 1.525, H19 1.091, H20 1.093
C6: C5 1.525, C7 1.535, H21 1.094, H22 1.090
C7: C6 1.535, C8 1.504, C11 1.523, H23 1.094
C8: C7 1.504, O9 1.203, O10 1.353
O9: C8 1.203
O10: C8 1.353, H24 0.966
C11: C7 1.523, C12 1.524, H25 1.089, H26 1.092
C12: C4 1.532, C11 1.524, H27 1.095, H28 1.090